Computed conformers (isolated molecules, atoms numbered as in the SMILES, hydrogens last, from a machine-learned potential, ±0.4 kJ/mol)

COCC[C@@H](N)C#N

{"conformer": "1", "shape": "C1-O2-C3-C4 179°; O2-C3-C4-C5 -58°; C3-C4-C5-N6 178°; C4-C5-N6-H17 -176°", "delta_e_kj_per_mol": 0.0}
{"conformer": "2", "shape": "C1-O2-C3-C4 -178°; O2-C3-C4-C5 63°; C3-C4-C5-N6 66°; C4-C5-N6-H17 -172°", "delta_e_kj_per_mol": 1.2}
{"conformer": "3", "shape": "C1-O2-C3-C4 73°; O2-C3-C4-C5 60°; C3-C4-C5-N6 -70°; C4-C5-N6-H17 61°; hydrogen bond N6-H···O2 2.19 Å", "delta_e_kj_per_mol": 4.3}
{"conformer": "4", "shape": "C1-O2-C3-C4 -180°; O2-C3-C4-C5 -59°; C3-C4-C5-N6 180°; C4-C5-N6-H17 -63°", "delta_e_kj_per_mol": 6.4}
{"conformer": "5", "shape": "C1-O2-C3-C4 -76°; O2-C3-C4-C5 -58°; C3-C4-C5-N6 174°; C4-C5-N6-H17 65°", "delta_e_kj_per_mol": 7.2}

COc1ccc([C@@H](C#N)CC(F)F)cc1

{"conformer": "1", "shape": "C1-O2-C3-C4 -180°; C5-C6-C7-C8 155°; C6-C7-C10-C11 175°; C7-C10-C11-F12 -61°", "delta_e_kj_per_mol": 0.0}
{"conformer": "2", "shape": "C1-O2-C3-C4 -1°; C5-C6-C7-C8 -44°; C6-C7-C10-C11 59°; C7-C10-C11-F12 177°", "delta_e_kj_per_mol": 0.2}
{"conformer": "3", "shape": "C1-O2-C3-C4 -1°; C5-C6-C7-C8 -27°; C6-C7-C10-C11 -52°; C7-C10-C11-F12 -62°", "delta_e_kj_per_mol": 7.1}
{"conformer": "4", "shape": "C1-O2-C3-C4 0°; C5-C6-C7-C8 -25°; C6-C7-C10-C11 159°; C7-C10-C11-F12 57°", "delta_e_kj_per_mol": 7.5}
{"conformer": "5", "shape": "C1-O2-C3-C4 -1°; C5-C6-C7-C8 134°; C6-C7-C10-C11 69°; C7-C10-C11-F12 49°", "delta_e_kj_per_mol": 8.4}